# Electron affinities of radicals (computed, isolated molecules, 298.15 K, ±0.02 eV)

radical,anion,electron affinity (eV)
CC(=O)[CH][SiH2]C(=O)O,CC(=O)[CH-][SiH2]C(=O)O,3.277
CC(=O)C[SiH2]C([O])=O,CC(=O)C[SiH2]C(=O)[O-],3.266
[CH2]C(=O)CC=Cc1cccc(-c2ccccc2)c1,[CH2-]C(=O)CC=Cc1cccc(-c2ccccc2)c1,2.116
CC(=O)[CH]C=Cc1cccc(-c2ccccc2)c1,CC(=O)[CH-]C=Cc1cccc(-c2ccccc2)c1,2.061
O=[N+]([O-])c1cccc(C[N]c2nncc3ncncc23)c1,O=[N+]([O-])c1cccc(C[N-]c2nncc3ncncc23)c1,3.375
N#C[CH]C#N,N#C[CH-]C#N,2.906
[O]Cc1coc(C2CC2)n1,[O-]Cc1coc(C2CC2)n1,2.104